# Computed interaction energies of dimethyl sulfoxide (CS(C)=O) and neopentane (CC(C)(C)C), S···C (gas phase, molecules kept rigid in the shapes that they have in contact, zero with the same shapes far apart, ±0.4 kJ/mol)

{"distance_angstrom": 3.99, "energy_kj_per_mol": -8}
{"distance_angstrom": 4.19, "energy_kj_per_mol": -13}
{"distance_angstrom": 4.39, "energy_kj_per_mol": -14}
{"distance_angstrom": 4.59, "energy_kj_per_mol": -13}
{"distance_angstrom": 4.79, "energy_kj_per_mol": -12}
{"distance_angstrom": 5.09, "energy_kj_per_mol": -9}
{"distance_angstrom": 5.39, "energy_kj_per_mol": -7}
{"distance_angstrom": 5.89, "energy_kj_per_mol": -4}
{"distance_angstrom": 6.39, "energy_kj_per_mol": -3}
{"distance_angstrom": 7.39, "energy_kj_per_mol": -1}
{"distance_angstrom": 8.39, "energy_kj_per_mol": 0}
{"distance_angstrom": 10.39, "energy_kj_per_mol": 0}